Torsional energies, calculated (gas phase, the rest relaxed at each angle, atoms numbered as in the SMILES, hydrogens last, machine-learned potential, ±0.4 kJ/mol):

O=C=NCO:

{"c2_n3_c4_o5_angle_degrees": -150, "energy_kj_per_mol": 4.3}
{"c2_n3_c4_o5_angle_degrees": -120, "energy_kj_per_mol": 3.3}
{"c2_n3_c4_o5_angle_degrees": -90, "energy_kj_per_mol": 1.7}
{"c2_n3_c4_o5_angle_degrees": -60, "energy_kj_per_mol": 0.2}
{"c2_n3_c4_o5_angle_degrees": -30, "energy_kj_per_mol": 0.2}
{"c2_n3_c4_o5_angle_degrees": 0, "energy_kj_per_mol": 1.5}
{"c2_n3_c4_o5_angle_degrees": 30, "energy_kj_per_mol": 0.2}
{"c2_n3_c4_o5_angle_degrees": 60, "energy_kj_per_mol": 0.2}
{"c2_n3_c4_o5_angle_degrees": 90, "energy_kj_per_mol": 1.7}
{"c2_n3_c4_o5_angle_degrees": 120, "energy_kj_per_mol": 3.3}
{"c2_n3_c4_o5_angle_degrees": 150, "energy_kj_per_mol": 4.3}
{"c2_n3_c4_o5_angle_degrees": 180, "energy_kj_per_mol": 4.7}

C[C@@H](N)c1ccccc1:

{"c1_c2_c4_c5_angle_degrees": -150, "energy_kj_per_mol": 8.2}
{"c1_c2_c4_c5_angle_degrees": -120, "energy_kj_per_mol": 2.5}
{"c1_c2_c4_c5_angle_degrees": -90, "energy_kj_per_mol": 0.3}
{"c1_c2_c4_c5_angle_degrees": -60, "energy_kj_per_mol": 0.1}
{"c1_c2_c4_c5_angle_degrees": -30, "energy_kj_per_mol": 2.1}
{"c1_c2_c4_c5_angle_degrees": 0, "energy_kj_per_mol": 5.0}
{"c1_c2_c4_c5_angle_degrees": 30, "energy_kj_per_mol": 8.3}
{"c1_c2_c4_c5_angle_degrees": 60, "energy_kj_per_mol": 2.5}
{"c1_c2_c4_c5_angle_degrees": 90, "energy_kj_per_mol": 0.3}
{"c1_c2_c4_c5_angle_degrees": 120, "energy_kj_per_mol": 0.1}
{"c1_c2_c4_c5_angle_degrees": 150, "energy_kj_per_mol": 1.9}
{"c1_c2_c4_c5_angle_degrees": 180, "energy_kj_per_mol": 5.0}

O=C/C=C/[N+](=O)[O-]:

{"c3_c4_n5_o6_angle_degrees": -150, "energy_kj_per_mol": 3.1}
{"c3_c4_n5_o6_angle_degrees": -120, "energy_kj_per_mol": 11.5}
{"c3_c4_n5_o6_angle_degrees": -90, "energy_kj_per_mol": 17.2}
{"c3_c4_n5_o6_angle_degrees": -60, "energy_kj_per_mol": 11.6}
{"c3_c4_n5_o6_angle_degrees": -30, "energy_kj_per_mol": 3.3}
{"c3_c4_n5_o6_angle_degrees": 0, "energy_kj_per_mol": 0.0}
{"c3_c4_n5_o6_angle_degrees": 30, "energy_kj_per_mol": 3.3}
{"c3_c4_n5_o6_angle_degrees": 60, "energy_kj_per_mol": 11.6}
{"c3_c4_n5_o6_angle_degrees": 90, "energy_kj_per_mol": 17.2}
{"c3_c4_n5_o6_angle_degrees": 120, "energy_kj_per_mol": 11.5}
{"c3_c4_n5_o6_angle_degrees": 150, "energy_kj_per_mol": 3.1}
{"c3_c4_n5_o6_angle_degrees": 180, "energy_kj_per_mol": 0.0}

N#CCC1=NNCC1:

{"c2_c3_c4_n5_angle_degrees": -150, "energy_kj_per_mol": 1.7}
{"c2_c3_c4_n5_angle_degrees": -120, "energy_kj_per_mol": 0.3}
{"c2_c3_c4_n5_angle_degrees": -90, "energy_kj_per_mol": 6.3}
{"c2_c3_c4_n5_angle_degrees": -60, "energy_kj_per_mol": 12.8}
{"c2_c3_c4_n5_angle_degrees": -30, "energy_kj_per_mol": 10.0}
{"c2_c3_c4_n5_angle_degrees": 0, "energy_kj_per_mol": 8.4}
{"c2_c3_c4_n5_angle_degrees": 30, "energy_kj_per_mol": 10.0}
{"c2_c3_c4_n5_angle_degrees": 60, "energy_kj_per_mol": 12.8}
{"c2_c3_c4_n5_angle_degrees": 90, "energy_kj_per_mol": 6.3}
{"c2_c3_c4_n5_angle_degrees": 120, "energy_kj_per_mol": 0.3}
{"c2_c3_c4_n5_angle_degrees": 150, "energy_kj_per_mol": 1.7}
{"c2_c3_c4_n5_angle_degrees": 180, "energy_kj_per_mol": 7.0}

CC[C@@H](Br)C(F)(F)F:

{"c2_c3_c5_f6_angle_degrees": -150, "energy_kj_per_mol": 10.7}
{"c2_c3_c5_f6_angle_degrees": -120, "energy_kj_per_mol": 22.4}
{"c2_c3_c5_f6_angle_degrees": -90, "energy_kj_per_mol": 10.8}
{"c2_c3_c5_f6_angle_degrees": -60, "energy_kj_per_mol": 0.1}
{"c2_c3_c5_f6_angle_degrees": -30, "energy_kj_per_mol": 9.2}
{"c2_c3_c5_f6_angle_degrees": 0, "energy_kj_per_mol": 22.3}
{"c2_c3_c5_f6_angle_degrees": 30, "energy_kj_per_mol": 11.0}
{"c2_c3_c5_f6_angle_degrees": 60, "energy_kj_per_mol": 0.0}
{"c2_c3_c5_f6_angle_degrees": 90, "energy_kj_per_mol": 10.4}
{"c2_c3_c5_f6_angle_degrees": 120, "energy_kj_per_mol": 22.3}
{"c2_c3_c5_f6_angle_degrees": 150, "energy_kj_per_mol": 10.0}
{"c2_c3_c5_f6_angle_degrees": 180, "energy_kj_per_mol": 0.0}